## Calculated geometry and vibrations (gas phase, Å, at the energy minimum)

### CCOC(=O)COC(=O)c1nc(NCc2cnno2)[nH]c1C, C12H15N5O5

37
C12H15N5O5
C 2.77 5.66 1.40
C 1.69 4.61 1.31
O 2.24 3.49 0.59
C 1.39 2.47 0.41
O 0.25 2.44 0.78
C 2.09 1.37 -0.38
O 1.27 0.22 -0.48
C 1.15 -0.47 0.67
O 1.75 -0.17 1.68
C 0.23 -1.59 0.54
N -0.33 -1.97 -0.68
C -1.11 -2.97 -0.39
N -1.94 -3.64 -1.28
C -1.85 -3.16 -2.65
C -2.66 -1.92 -2.83
C -2.42 -0.60 -2.61
N -3.58 0.07 -2.95
N -4.46 -0.73 -3.34
O -3.91 -2.05 -3.28
N -1.09 -3.27 0.95
C -0.22 -2.39 1.56
C 0.04 -2.42 3.02
H 2.39 6.52 1.95
H 3.07 5.98 0.40
H 3.64 5.27 1.92
H 0.81 4.97 0.78
H 1.37 4.26 2.29
H 2.26 1.71 -1.39
H 3.04 1.14 0.10
H -1.86 -4.64 -1.21
H -2.26 -3.93 -3.30
H -0.82 -2.95 -2.94
H -1.55 -0.11 -2.23
H -1.68 -3.93 1.41
H -0.90 -2.34 3.58
H 0.67 -1.58 3.29
H 0.54 -3.34 3.31

Harmonic vibrations (cm^-1): 12, 21, 26, 36, 41, 49, 72, 94, 100, 110, 129, 135, 156, 188, 197, 212, 249, 262, 298, 303, 332, 340, 365, 385, 407, 447, 478, 506, 542, 578, 581, 647, 650, 660, 669, 693, 728, 734, 767, 796, 815, 818, 848, 868, 897, 951, 975, 981, 1005, 1028, 1042, 1052, 1060, 1070, 1079, 1100, 1108, 1148, 1159, 1189, 1219, 1232, 1245, 1261, 1280, 1303, 1306, 1356, 1377, 1388, 1396, 1410, 1419, 1424, 1433, 1442, 1452, 1471, 1481, 1495, 1496, 1504, 1508, 1528, 1529, 1626, 1636, 1649, 1768, 1822, 3040, 3053, 3059, 3071, 3090, 3100, 3114, 3133, 3134, 3143, 3149, 3169, 3303, 3583, 3660
Zero-point energy: 750 kJ/mol
Entropy at 298.15 K (vibrations below 60 cm^-1 counted as 60): 648.3 J/(mol K)
Rotational constants (GHz): 0.393, 0.145, 0.115

### CCOC(=O)N(C(=O)CN(C)C)[C@H]1C[C@@H](P(C)C)OS1, C12H23N2O4PS

43
C12H23N2O4PS
C -3.26 -1.46 0.25
C -2.71 -0.20 0.88
O -1.39 0.09 0.37
C -0.38 -0.50 1.01
O -0.52 -1.34 1.86
N 0.84 0.00 0.56
C 2.08 -0.64 0.80
O 3.09 -0.15 0.36
C 2.08 -1.93 1.60
N 3.39 -2.56 1.59
C 3.25 -3.94 2.03
C 4.32 -1.86 2.46
C 0.91 1.28 -0.17
C 0.37 1.25 -1.61
C -0.42 2.54 -1.83
P -1.59 2.47 -3.25
C -2.89 1.38 -2.55
C -2.40 4.10 -3.02
O -1.10 2.81 -0.59
S 0.05 2.68 0.61
H -4.28 -1.63 0.61
H -2.66 -2.32 0.52
H -3.30 -1.36 -0.83
H -2.65 -0.29 1.96
H -3.29 0.68 0.62
H 1.72 -1.71 2.61
H 1.35 -2.61 1.16
H 4.23 -4.42 2.01
H 2.85 -4.02 3.05
H 2.59 -4.48 1.35
H 5.29 -2.37 2.42
H 4.46 -0.84 2.12
H 3.98 -1.85 3.51
H 1.97 1.52 -0.17
H -0.28 0.39 -1.73
H 1.19 1.17 -2.32
H 0.28 3.37 -2.02
H -2.51 0.36 -2.47
H -3.21 1.72 -1.57
H -3.73 1.37 -3.24
H -1.69 4.89 -3.24
H -3.23 4.18 -3.74
H -2.79 4.22 -2.01

Harmonic vibrations (cm^-1): 18, 35, 39, 50, 60, 69, 77, 96, 115, 135, 147, 153, 172, 182, 187, 199, 207, 227, 249, 252, 255, 258, 283, 301, 325, 364, 380, 392, 405, 407, 419, 468, 488, 510, 550, 583, 636, 688, 714, 732, 758, 776, 787, 788, 820, 838, 866, 881, 892, 896, 913, 914, 974, 982, 995, 1008, 1039, 1062, 1068, 1070, 1099, 1125, 1126, 1167, 1186, 1193, 1207, 1217, 1237, 1252, 1271, 1307, 1314, 1316, 1324, 1325, 1332, 1342, 1359, 1401, 1422, 1424, 1440, 1441, 1447, 1463, 1469, 1475, 1476, 1481, 1487, 1495, 1496, 1500, 1502, 1514, 1515, 1520, 1767, 1789, 2934, 2942, 2970, 2998, 3036, 3038, 3050, 3078, 3084, 3088, 3094, 3101, 3125, 3126, 3126, 3126, 3132, 3135, 3136, 3139, 3155, 3157, 3160
Zero-point energy: 935 kJ/mol
Entropy at 298.15 K (vibrations below 60 cm^-1 counted as 60): 675.3 J/(mol K)
Rotational constants (GHz): 0.517, 0.157, 0.138

### CCOC(=O)N([C@H](O)c1cnnnc1)[Si](C)(C)CC(N)=O, C11H19N5O4Si

40
C11H19N5O4Si
C 0.37 3.95 -1.13
C 1.24 3.40 -0.02
O 1.33 1.97 -0.10
C 0.30 1.30 0.44
O -0.59 1.83 1.09
N 0.35 -0.05 0.22
C 1.07 -0.56 -0.95
O 0.18 -1.12 -1.88
C 2.08 -1.62 -0.57
C 2.86 -1.51 0.57
N 3.77 -2.43 0.90
N 3.94 -3.49 0.13
N 3.23 -3.65 -0.98
C 2.32 -2.74 -1.33
Si -1.00 -0.99 0.90
C -0.60 -2.80 0.76
C -1.27 -0.58 2.69
C -2.55 -0.65 -0.15
C -2.51 0.64 -0.90
N -3.36 1.61 -0.51
O -1.75 0.82 -1.86
H 0.34 5.04 -1.07
H 0.76 3.66 -2.10
H -0.64 3.56 -1.03
H 2.27 3.74 -0.12
H 0.86 3.68 0.96
H 1.61 0.28 -1.38
H -0.49 -0.44 -2.09
H 2.76 -0.67 1.25
H 1.78 -2.94 -2.24
H -0.44 -3.11 -0.27
H 0.27 -3.07 1.35
H -1.45 -3.36 1.16
H -1.71 0.40 2.83
H -1.93 -1.33 3.13
H -0.33 -0.61 3.23
H -3.44 -0.72 0.48
H -2.59 -1.45 -0.88
H -3.81 1.54 0.38
H -3.22 2.52 -0.90

Harmonic vibrations (cm^-1): 25, 37, 43, 47, 56, 71, 93, 96, 110, 119, 127, 160, 165, 177, 185, 198, 212, 222, 229, 239, 254, 287, 329, 348, 369, 375, 394, 413, 420, 428, 469, 512, 544, 572, 635, 672, 674, 690, 704, 717, 725, 757, 763, 777, 788, 797, 809, 818, 849, 855, 871, 882, 890, 912, 954, 958, 994, 1004, 1063, 1081, 1091, 1103, 1126, 1140, 1157, 1170, 1180, 1194, 1207, 1263, 1293, 1298, 1318, 1336, 1346, 1384, 1390, 1399, 1408, 1409, 1434, 1454, 1462, 1465, 1472, 1479, 1493, 1500, 1502, 1511, 1577, 1624, 1635, 1711, 1742, 3029, 3032, 3051, 3052, 3084, 3092, 3104, 3107, 3111, 3129, 3135, 3142, 3153, 3156, 3188, 3218, 3479, 3598, 3732
Zero-point energy: 830 kJ/mol
Entropy at 298.15 K (vibrations below 60 cm^-1 counted as 60): 668.0 J/(mol K)
Rotational constants (GHz): 0.437, 0.220, 0.189

### CCOC(=O)Nc1cn(/C(S)=N\O)nn1, C6H9N5O3S

24
C6H9N5O3S
C 1.25 3.57 2.17
C 2.22 2.42 2.08
O 2.21 1.83 0.77
C 1.23 0.94 0.56
O 0.41 0.58 1.37
N 1.29 0.48 -0.73
C 0.42 -0.46 -1.24
C -0.63 -1.13 -0.67
N -1.08 -1.92 -1.70
C -2.13 -2.85 -1.80
S -2.28 -3.57 -3.40
N -2.94 -3.20 -0.88
O -2.71 -2.56 0.34
N -0.34 -1.72 -2.82
N 0.56 -0.84 -2.54
H 1.48 4.32 1.41
H 1.32 4.03 3.15
H 0.23 3.22 2.03
H 3.25 2.75 2.21
H 1.99 1.65 2.81
H 2.00 0.84 -1.34
H -1.05 -1.12 0.30
H -3.33 -4.31 -2.98
H -3.40 -2.94 0.89

Harmonic vibrations (cm^-1): 17, 41, 52, 74, 98, 107, 145, 173, 214, 243, 244, 291, 340, 348, 356, 359, 383, 428, 455, 489, 493, 596, 597, 663, 711, 728, 782, 802, 805, 822, 914, 938, 984, 993, 1016, 1054, 1061, 1112, 1132, 1158, 1208, 1236, 1266, 1308, 1341, 1362, 1400, 1408, 1429, 1452, 1495, 1503, 1515, 1572, 1651, 1684, 1790, 2703, 3050, 3089, 3128, 3134, 3155, 3378, 3650, 3841
Zero-point energy: 454 kJ/mol
Entropy at 298.15 K (vibrations below 60 cm^-1 counted as 60): 518.9 J/(mol K)
Rotational constants (GHz): 1.422, 0.224, 0.197